Enthalpies of isomers (calculated, isolated molecules, 298.15 K):

**C8H14O4S2 (±3 kJ/mol)**

isomer,relative enthalpy (kJ/mol)
C=C[C@@H](OC/C=C/S(C)(=O)=O)[S@](C)=O,334.9
C=C[C@@H](OC/C=C/[S@@](C)=O)S(C)(=O)=O,329.2
CS(=O)(=O)[C@@H]1CC[C@@H](C(=O)O)C[C@H]1S,0.0

**C7H12OS (±0.8 kJ/mol)**

isomer,relative enthalpy (kJ/mol)
C1CS[C@@H]2CCO[C@@H]2C1,0.0
C1CS[C@@H]2CCO[C@H]2C1,1.3